Electron affinities of radicals, calculated (isolated molecules, 298.15 K, ±0.6 kcal/mol):

radical	anion	electron affinity (kcal/mol)
O=C([CH]CO)COc1ccccc1	O=C([CH-]CO)COc1ccccc1	56.7
[O]CCC(=O)COc1ccccc1	O=C(CC[O-])COc1ccccc1	63.7
O=C([CH]Oc1ccccc1)CCO	O=C([CH-]Oc1ccccc1)CCO	49.8
O=C([CH]CO)Cc1ccc([N+](=O)[O-])cc1	O=C([CH-]CO)Cc1ccc([N+](=O)[O-])cc1	62.8
[O]CCC(=O)Cc1ccc([N+](=O)[O-])cc1	O=C(CC[O-])Cc1ccc([N+](=O)[O-])cc1	68.5
O=C([CH]c1ccc([N+](=O)[O-])cc1)CCO	O=C([CH-]c1ccc([N+](=O)[O-])cc1)CCO	71.8